Calculated tautomers (isolated molecules, 298.15 K, ±0.018 eV)

| tautomer A | tautomer B | ΔH (A to B) (eV) | ΔG (A to B) (eV) |
| --- | --- | --- | --- |
| C=C(C(C)=O)C1CCC1 | C=C(O)C(=C)C1CCC1 | 0.438 | 0.460 |